Electron affinities of radicals, calculated (gas phase, 298.15 K, ±0.03 eV):

| radical | anion | electron affinity (eV) |
| --- | --- | --- |
| C1=Cc2cccc(C3CC3)c2[N]1 | c1cc(C2CC2)c2[n-]ccc2c1 | 2.459 |
| C=CC1CCC(C([NH])=O)C(c2ccccc2)C1 | C=CC1CCC(C([NH-])=O)C(c2ccccc2)C1 | 3.008 |